**Isomers, calculated (gas phase, 298.15 K)**

**C12H16N2O (±1 kJ/mol)**

| isomer | ΔH relative to the lowest isomer listed (kJ/mol) |
| --- | --- |
| CC(=O)NC/C=C/c1cccc(CN)c1 | 6.0 |
| CC(=O)NC/C=C\c1cccc(CN)c1 | 0.0 |

**C14H20F2N2OS (±4 kJ/mol)**

| isomer | ΔH relative to the lowest isomer listed (kJ/mol) |
| --- | --- |
| C[C@H]1CC[C@H]1C(=O)N[C@H]1CCC[C@](C#N)(C(F)(F)S)C1 | 63.7 |
| CSc1c(C(C)(C)C)nc(C)c(C(N)(F)F)c1C(C)=O | 0.0 |

**C7H13NO (±0.8 kJ/mol)**

| isomer | ΔH relative to the lowest isomer listed (kJ/mol) |
| --- | --- |
| NC[C@H]1CCC[C@H]1C=O | 8.0 |
| NC[C@H]1CCC[C@@H]1C=O | 0.0 |

**C8H12O5S (±1 kJ/mol)**

| isomer | ΔH relative to the lowest isomer listed (kJ/mol) |
| --- | --- |
| CS(=O)(=O)C[C@H](O)[C@H](O)c1ccco1 | 2.3 |
| CS(=O)(=O)C[C@H](O)[C@@H](O)c1ccco1 | 0.0 |

**C14H16O3 (±1.1 kJ/mol)**

| isomer | ΔH relative to the lowest isomer listed (kJ/mol) |
| --- | --- |
| COC(=O)C/C=C\C(=O)CCc1ccccc1 | 1.8 |
| COC(=O)C/C=C/C(=O)CCc1ccccc1 | 0.0 |

**C11H19NO2 (±3 kJ/mol)**

| isomer | ΔH relative to the lowest isomer listed (kJ/mol) |
| --- | --- |
| C=C[C@H](CC(C)=O)OC/C=C/N(C)C | 284.6 |
| C=C[C@H](C[C@@H](C=C)N(C)C)C(=O)OC | 243.2 |
| C=C[C@@H](C[C@@H](C=C)N(C)C)OC(C)=O | 222.2 |
| C=C[C@H](CC(=O)O)C[C@@H](C=C)N(C)C | 199.9 |
| C=C[C@H](CCO)C[C@@H](C=C)NC(C)=O | 171.6 |
| C=C[C@H](OC/C=C/C(C)(C)C)C(N)=O | 171.4 |
| C=C[C@H](OC/C=C/C(N)=O)C(C)(C)C | 165.3 |
| CC(C)CNC(=O)[C@H](C=O)CC1CC1 | 143.5 |
| CC(=O)NC/C=C\C(=O)CC(C)(C)C | 82.1 |
| CC(=O)NCC(=O)/C=C/CC(C)(C)C | 67.6 |
| CC(=O)N[C@H]1CC[C@H](C(C)(C)C)C1=O | 8.5 |
| CC(C)(C)[C@H]1C[C@H](C(N)=O)CCC1=O | 0.0 |

**C10H7N7O2 (±3 kJ/mol)**

| isomer | ΔH relative to the lowest isomer listed (kJ/mol) |
| --- | --- |
| COc1ccc(/N=N/c2nn[nH]n2)c(C(=O)C#N)c1 | 311.6 |
| O=C(Nc1conn1)Nc1ncc2cnccc2n1 | 0.0 |

**C14H23N2O3PS2 (±1.3 kJ/mol)**

| isomer | ΔH relative to the lowest isomer listed (kJ/mol) |
| --- | --- |
| CN/C(=N/[C@H]1CS1)[C@H]1[C@H]2CCOC[C@@H]2S[C@@]1(C(=O)O)P(C)C | 19.1 |
| CN/C(=N/[C@H]1CS1)[C@H]1[C@H]2CCOC[C@H]2S[C@@]1(C(=O)O)P(C)C | 7.0 |
| CN/C(=N/[C@H]1CS1)[C@H]1[C@@H]2CCOC[C@H]2S[C@]1(C(=O)O)P(C)C | 0.0 |